Computed electron affinities of radicals (gas phase, 298.15 K, ±2 kJ/mol):

radical         anion            electron affinity (kJ/mol)
CSC[N]C(=O)NCF  CSC[N-]C(=O)NCF  292
CSCNC(=O)[N]CF  CSCNC(=O)[N-]CF  298